Computed reaction thermochemistry (isolated molecules, 298.15 K, machine-learned potential, ±0.04 eV)

| reaction | type | heat of reaction (eV) | Gibbs energy of reaction (eV) |
| --- | --- | --- | --- |
| CS(=O)(=O)C1CCC(Br)CC1Oc1ccccc1 → CS(=O)(=O)C1CCC=CC1Oc1ccccc1 + Br (hydrogen bromide) | reverse of the addition of hydrogen bromide to the C=C bond | 0.799 | 0.311 |